**Bond dissociation enthalpies, computed (isolated molecules, 298.15 K, some bonds left out, from a machine-learned potential, ±2 kJ/mol)**

CS(=O)NC(=S)NBr:

bond,radicals formed,bond dissociation enthalpy (kJ/mol)
C-S,[CH3] + O=[S]NC(=S)NBr,229.8
N-S,C[S]=O + [NH]C(=S)NBr,200.4
C-N,CS(=O)N[C]=S + [NH]Br,326.4
Br-N,CS(=O)NC([NH])=S + [Br],171.4
C-H,[CH2]S(=O)NC(=S)NBr + [H],432.1
N-H,CS(=O)[N]C(=S)NBr + [H],377.3
N-H,CS(=O)NC(=S)[N]Br + [H],373.4

NC1CN(C=O)CCO1:

bond,radicals formed,bond dissociation enthalpy (kJ/mol)
C-N,[NH2] + O=CN1C[CH]OCC1,383.3
C-N,NC1C[N]CCO1 + [CH]=O,394.0
N-H,[NH]C1CN(C=O)CCO1 + [H],432.8
C-H,N[C]1CN(C=O)CCO1 + [H],399.3
C-H,NC1[CH]N(C=O)CCO1 + [H],394.2
C-H,NC1CN([C]=O)CCO1 + [H],395.5
C-H,NC1CN(C=O)[CH]CO1 + [H],395.8
C-H,NC1CN(C=O)C[CH]O1 + [H],408.7

CCc1cccc(NC(=O)CC(N)=O)c1:

bond,radicals formed,bond dissociation enthalpy (kJ/mol)
C-C,[CH3] + [CH2]c1cccc(NC(=O)CC(N)=O)c1,325.1
C-C,[CH2]C + NC(=O)CC(=O)Nc1c[c]ccc1,427.5
C-N,CCc1c[c]ccc1 + [NH]C(=O)CC(N)=O,472.0
C-N,CCc1cccc([NH])c1 + NC(=O)C[C]=O,362.7
C-C,CCc1cccc(N[C]=O)c1 + [CH2]C(N)=O,361.9
C-C,[CH2]C(=O)Nc1cccc(CC)c1 + N[C]=O,359.3
C-N,CCc1cccc(NC(=O)C[C]=O)c1 + [NH2],425.9
C-H,[CH2]Cc1cccc(NC(=O)CC(N)=O)c1 + [H],426.0
C-H,C[CH]c1cccc(NC(=O)CC(N)=O)c1 + [H],367.5
C-H,CCc1[c]ccc(NC(=O)CC(N)=O)c1 + [H],473.6
C-H,CCc1c[c]cc(NC(=O)CC(N)=O)c1 + [H],471.1
C-H,CCc1cc[c]c(NC(=O)CC(N)=O)c1 + [H],476.2
N-H,CCc1cccc([N]C(=O)CC(N)=O)c1 + [H],408.0
C-H,CCc1cccc(NC(=O)[CH]C(N)=O)c1 + [H],386.0
N-H,CCc1cccc(NC(=O)CC([NH])=O)c1 + [H],478.7
C-H,CCc1[c]c(NC(=O)CC(N)=O)ccc1 + [H],473.0

O=CC=CC(O)C=O:

bond,radicals formed,bond dissociation enthalpy (kJ/mol)
C-C,[CH]=O + [CH]=CC(O)C=O,405.7
C-C,[CH]=CC=O + O=C[CH]O,341.3
C-O,O=C[CH]C=CC=O + [OH],314.1
C-C,O=CC=C[CH]O + [CH]=O,219.3
C-H,O=[C]C=CC(O)C=O + [H],378.1
C-H,O=C[C]=CC(O)C=O + [H],460.8
C-H,O=CC=[C]C(O)C=O + [H],463.8
C-H,O=CC=C[C](O)C=O + [H],276.4
O-H,[O]C(C=O)C=CC=O + [H],454.5
C-H,O=[C]C(O)C=CC=O + [H],384.4